Reaction enthalpies from bond strengths (computed, gas phase, 298.15 K, bond dissociation enthalpies in kJ/mol, ±2 kJ/mol):

CP(C)(=O)CCO + CCl (chloromethane) -> CCO (ethanol) + CP(C)(=O)CCl: ΔH 16 kJ/mol
  broken: C-C in CP(C)(=O)CCO 377, C-Cl in CCl (chloromethane) 350
  formed: C-C in CCO (ethanol) 364, C-Cl in CP(C)(=O)CCl 347

CP(C)(=O)CCc1ccccc1 + ClCl (chlorine) -> CP(C)(=O)CC(Cl)c1ccccc1 + Cl (hydrogen chloride): ΔH -125 kJ/mol
  broken: C-H in CP(C)(=O)CCc1ccccc1 367, Cl-Cl in ClCl (chlorine) 242
  formed: C-Cl in CP(C)(=O)CC(Cl)c1ccccc1 303, H-Cl in Cl (hydrogen chloride) 431

CP(C)(=O)CN + S (hydrogen sulfide) -> NS + CP(C)(C)=O (trimethylphosphine oxide): ΔH 25 kJ/mol
  broken: N-C in CP(C)(=O)CN 355, S-H in S (hydrogen sulfide) 380
  formed: N-S in NS 279, C-H in CP(C)(C)=O (trimethylphosphine oxide) 431